**Conformers of O=C(O)c1cc2ccc(/C=N\O)cc2nn1 (calculated, gas phase, atoms numbered as in the SMILES, hydrogens last, ±0.4 kJ/mol)**

conformer	shape	ΔE (kJ/mol)
1	O1-C2-O3-H17 -180°; O1-C2-C4-C5 0°; C8-C9-C10-N11 -3°; C10-N11-O12-H22 -180°; hydrogen bond O3-H···N16 1.98 Å	0.00
2	O1-C2-O3-H17 -180°; O1-C2-C4-C5 0°; C8-C9-C10-N11 179°; C10-N11-O12-H22 -180°; hydrogen bond O3-H···N16 1.98 Å	0.38